**Conformers, computed (isolated molecules, atoms numbered as in the SMILES, hydrogens last, machine-learned potential, ±0.004 eV)**

O=C[C@H]1CN[C@H](NO)[C@H](NO)C1

conformer	shape	relative energy (eV)
1	O1-C2-C3-C4 -119°; N5-C6-N7-O8 55°; C6-N7-O8-H20 123°; C6-C9-N10-O11 -175°; C9-N10-O11-H23 -123°; C2 on C3 equatorial; N7 on C6 equatorial; N10 on C9 axial	0.000
2	O1-C2-C3-C4 -122°; N5-C6-N7-O8 176°; C6-N7-O8-H20 -124°; C6-C9-N10-O11 -179°; C9-N10-O11-H23 -121°; C2 on C3 equatorial; N7 on C6 equatorial; N10 on C9 axial	0.079
3	O1-C2-C3-C4 -123°; N5-C6-N7-O8 66°; C6-N7-O8-H20 -128°; C6-C9-N10-O11 152°; C9-N10-O11-H23 127°; C2 on C3 equatorial; N7 on C6 equatorial; N10 on C9 axial	0.136
4	O1-C2-C3-C4 -122°; N5-C6-N7-O8 73°; C6-N7-O8-H20 -130°; C6-C9-N10-O11 78°; C9-N10-O11-H23 -97°; C2 on C3 equatorial; N7 on C6 equatorial; N10 on C9 axial	0.162
5	O1-C2-C3-C4 -3°; N5-C6-N7-O8 175°; C6-N7-O8-H20 98°; C6-C9-N10-O11 -61°; C9-N10-O11-H23 108°; C2 on C3 equatorial; N7 on C6 equatorial; N10 on C9 axial	0.163

O=C[C@H]1CN[C@H](NO)[C@@H](NO)C1

conformer	shape	relative energy (eV)
1	O1-C2-C3-C4 -121°; N5-C6-N7-O8 62°; C6-N7-O8-H20 122°; C6-C9-N10-O11 -166°; C9-N10-O11-H23 -123°; C2 on C3 equatorial; N7 on C6 equatorial; N10 on C9 equatorial	0.000
2	O1-C2-C3-C4 -119°; N5-C6-N7-O8 -54°; C6-N7-O8-H20 -126°; C6-C9-N10-O11 -164°; C9-N10-O11-H23 -123°; C2 on C3 equatorial; N7 on C6 equatorial; N10 on C9 equatorial	0.040
3	O1-C2-C3-C4 -119°; N5-C6-N7-O8 -53°; C6-N7-O8-H20 -130°; C6-C9-N10-O11 58°; C9-N10-O11-H23 123°; C2 on C3 equatorial; N7 on C6 equatorial; N10 on C9 equatorial	0.058
4	O1-C2-C3-C4 -116°; N5-C6-N7-O8 -59°; C6-N7-O8-H20 -106°; C6-C9-N10-O11 -64°; C9-N10-O11-H23 57°; C2 on C3 equatorial; N7 on C6 equatorial; N10 on C9 equatorial	0.095
5	O1-C2-C3-C4 -121°; N5-C6-N7-O8 73°; C6-N7-O8-H20 -129°; C6-C9-N10-O11 -174°; C9-N10-O11-H23 124°; C2 on C3 equatorial; N7 on C6 equatorial; N10 on C9 equatorial	0.105

C#C[C@H]1SCC[C@H]([Si](C)(C)C)[C@H]1/C(COC1CC1)=N/O

conformer	shape	relative energy (eV)
1	C6-C7-Si8-C9 114°; C7-C12-C13-C14 -160°; C12-C13-C14-O15 7°; C13-C14-O15-C16 176°; C14-O15-C16-C17 -150°; C2 on C3 axial; Si8 on C7 equatorial; C13 on C12 equatorial	0.000
2	C6-C7-Si8-C9 28°; C7-C12-C13-C14 -153°; C12-C13-C14-O15 0°; C13-C14-O15-C16 174°; C14-O15-C16-C17 -152°; C2 on C3 axial; Si8 on C7 equatorial; C13 on C12 equatorial	0.001
3	C6-C7-Si8-C9 -70°; C7-C12-C13-C14 62°; C12-C13-C14-O15 -32°; C13-C14-O15-C16 -173°; C14-O15-C16-C17 -147°; C2 on C3 axial; Si8 on C7 equatorial; C13 on C12 equatorial	0.056
4	C6-C7-Si8-C9 -88°; C7-C12-C13-C14 -149°; C12-C13-C14-O15 -65°; C13-C14-O15-C16 -72°; C14-O15-C16-C17 -81°; C2 on C3 axial; Si8 on C7 equatorial; C13 on C12 equatorial	0.056
5	C6-C7-Si8-C9 74°; C7-C12-C13-C14 -161°; C12-C13-C14-O15 8°; C13-C14-O15-C16 -175°; C14-O15-C16-C17 82°	0.154

C#C[C@H]1SCC[C@H]([Si](C)(C)C)[C@H]1/C(COC1CC1)=N\O

conformer	shape	relative energy (eV)
1	C6-C7-Si8-C9 -136°; C7-C12-C13-C14 37°; C12-C13-C14-O15 -90°; C13-C14-O15-C16 -87°; C14-O15-C16-C17 -157°; C2 on C3 axial; Si8 on C7 equatorial; C13 on C12 equatorial	0.000
2	C6-C7-Si8-C9 -151°; C7-C12-C13-C14 33°; C12-C13-C14-O15 -76°; C13-C14-O15-C16 175°; C14-O15-C16-C17 83°	0.058
3	C6-C7-Si8-C9 -171°; C7-C12-C13-C14 57°; C12-C13-C14-O15 -77°; C13-C14-O15-C16 174°; C14-O15-C16-C17 -147°	0.075
4	C6-C7-Si8-C9 170°; C7-C12-C13-C14 28°; C12-C13-C14-O15 -80°; C13-C14-O15-C16 -77°; C14-O15-C16-C17 -84°	0.103
5	C6-C7-Si8-C9 152°; C7-C12-C13-C14 99°; C12-C13-C14-O15 -180°; C13-C14-O15-C16 77°; C14-O15-C16-C17 143°; C2 on C3 equatorial; Si8 on C7 axial; C13 on C12 axial	0.152

C#C[C@H]1SCC[C@@H]([Si](C)(C)C)[C@H]1/C(COC1CC1)=N/O

conformer	shape	relative energy (eV)
1	C6-C7-Si8-C9 -65°; C7-C12-C13-C14 -136°; C12-C13-C14-O15 12°; C13-C14-O15-C16 179°; C14-O15-C16-C17 -82°; C2 on C3 equatorial; Si8 on C7 equatorial; C13 on C12 axial	0.000
2	C6-C7-Si8-C9 -62°; C7-C12-C13-C14 80°; C12-C13-C14-O15 -91°; C13-C14-O15-C16 -170°; C14-O15-C16-C17 81°; C2 on C3 equatorial; Si8 on C7 equatorial; C13 on C12 axial	0.038
3	C6-C7-Si8-C9 58°; C7-C12-C13-C14 83°; C12-C13-C14-O15 -83°; C13-C14-O15-C16 178°; C14-O15-C16-C17 82°; C2 on C3 equatorial; Si8 on C7 equatorial; C13 on C12 axial	0.041
4	C6-C7-Si8-C9 160°; C7-C12-C13-C14 -59°; C12-C13-C14-O15 -23°; C13-C14-O15-C16 -177°; C14-O15-C16-C17 152°; C2 on C3 axial; Si8 on C7 axial; C13 on C12 equatorial	0.074
5	C6-C7-Si8-C9 60°; C7-C12-C13-C14 70°; C12-C13-C14-O15 99°; C13-C14-O15-C16 -179°; C14-O15-C16-C17 -80°; C2 on C3 equatorial; Si8 on C7 equatorial; C13 on C12 axial	0.129

F[C@H]1CC[C@H](c2ccncc2)C1

conformer	shape	relative energy (eV)
1	C4-C5-C6-C7 -60°	0.000
2	C4-C5-C6-C7 132°	0.013
3	C4-C5-C6-C7 47°	0.030